Bond dissociation enthalpies, calculated (isolated molecules, 298.15 K, from a machine-learned potential, ±2 kJ/mol):

**CN(C)CN(C)C(=O)CCN**

bond	radicals formed	bond dissociation enthalpy (kJ/mol)
C-N	C[N]C + [CH2]N(C)C(=O)CCN	310.1
C-N	methyl radical, [CH3] + C[N]CN(C)C(=O)CCN	332.7
C-C	[CH2]C(=O)N(C)CN(C)C + [CH2]N	339.5
C-N	[CH2]N(C)C + C[N]C(=O)CCN	354.4
C-C	CN(C)CN(C)[C]=O + [CH2]CN	364.7
C-N	[CH2]CC(=O)N(C)CN(C)C + amino radical, [NH2]	367.2
C-N	CN(C)C[N]C(=O)CCN + methyl radical, [CH3]	378.2
C-N	C[N]CN(C)C + NCC[C]=O	384.7
C-H	CN(C)CN(C)C(=O)C[CH]N + hydrogen atom, [H]	388.2
C-H	[CH2]N(C)CN(C)C(=O)CCN + hydrogen atom, [H]	389.6
C-H	CN(C)[CH]N(C)C(=O)CCN + hydrogen atom, [H]	392.9
C-H	[CH2]N(CN(C)C)C(=O)CCN + hydrogen atom, [H]	397.6
C-H	CN(C)CN(C)C(=O)[CH]CN + hydrogen atom, [H]	403.9
N-H	CN(C)CN(C)C(=O)CC[NH] + hydrogen atom, [H]	423.8

**CN(C)CN(C)C(=O)CCO**

bond	radicals formed	bond dissociation enthalpy (kJ/mol)
C-N	C[N]C + [CH2]N(C)C(=O)CCO	310.4
C-N	methyl radical, [CH3] + C[N]CN(C)C(=O)CCO	332.6
C-N	[CH2]N(C)C + C[N]C(=O)CCO	355.7
C-C	[CH2]C(=O)N(C)CN(C)C + [CH2]O	363.0
C-C	CN(C)CN(C)[C]=O + [CH2]CO	370.1
C-N	CN(C)C[N]C(=O)CCO + methyl radical, [CH3]	375.2
C-H	CN(C)[CH]N(C)C(=O)CCO + hydrogen atom, [H]	381.6
C-H	[CH2]N(C)CN(C)C(=O)CCO + hydrogen atom, [H]	385.2
C-H	[CH2]N(CN(C)C)C(=O)CCO + hydrogen atom, [H]	387.8
C-N	C[N]CN(C)C + O=[C]CCO	389.5
C-H	CN(C)CN(C)C(=O)C[CH]O + hydrogen atom, [H]	396.0
C-H	CN(C)CN(C)C(=O)[CH]CO + hydrogen atom, [H]	404.0
C-O	[CH2]CC(=O)N(C)CN(C)C + hydroxyl radical, [OH]	408.6
O-H	CN(C)CN(C)C(=O)CC[O] + hydrogen atom, [H]	454.1